Calculated bond dissociation enthalpies (gas phase, 298.15 K, some bonds left out, ±0.5 kcal/mol):

**COC(=O)c1ccc(OS(=O)(=O)O)o1**

| bond | radicals formed | bond dissociation enthalpy (kcal/mol) |
| --- | --- | --- |
| O-S | COC(=O)c1ccc([O])o1 + O=[S](=O)O | 40.4 |
| C-O | [CH3] (methyl radical) + [O]C(=O)c1ccc(OS(=O)(=O)O)o1 | 90.6 |
| O-S | COC(=O)c1ccc(O[S](=O)=O)o1 + [OH] (hydroxyl radical) | 93.1 |
| C-O | C[O] (methoxy radical) + O=[C]c1ccc(OS(=O)(=O)O)o1 | 100.7 |
| C-O | COC(=O)c1cc[c]o1 + [O]S(=O)(=O)O | 107.3 |
| C-C | CO[C]=O + O=S(=O)(O)Oc1cc[c]o1 | 115.9 |
| C-H | COC(=O)c1[c]cc(OS(=O)(=O)O)o1 + [H] (hydrogen atom) | 121.2 |
| C-H | COC(=O)c1c[c]c(OS(=O)(=O)O)o1 + [H] (hydrogen atom) | 122.3 |

**COC(=O)c1ccc(S(C)=O)o1**

| bond | radicals formed | bond dissociation enthalpy (kcal/mol) |
| --- | --- | --- |
| C-S | COC(=O)c1ccc([S]=O)o1 + [CH3] (methyl radical) | 51.4 |
| C-S | COC(=O)c1cc[c]o1 + C[S]=O | 69.4 |
| C-O | [CH3] (methyl radical) + CS(=O)c1ccc(C([O])=O)o1 | 89.4 |
| C-H | [CH2]OC(=O)c1ccc(S(C)=O)o1 + [H] (hydrogen atom) | 99.4 |
| C-O | C[O] (methoxy radical) + CS(=O)c1ccc([C]=O)o1 | 99.9 |
| C-H | [CH2]S(=O)c1ccc(C(=O)OC)o1 + [H] (hydrogen atom) | 103.0 |
| C-C | CO[C]=O + CS(=O)c1cc[c]o1 | 113.7 |
| C-H | COC(=O)c1[c]cc(S(C)=O)o1 + [H] (hydrogen atom) | 120.6 |
| C-H | COC(=O)c1c[c]c(S(C)=O)o1 + [H] (hydrogen atom) | 121.8 |

**COC(=O)c1ccc(S)o1**

| bond | radicals formed | bond dissociation enthalpy (kcal/mol) |
| --- | --- | --- |
| S-H | COC(=O)c1ccc([S])o1 + [H] (hydrogen atom) | 73.5 |
| C-O | [CH3] (methyl radical) + [O]C(=O)c1ccc(S)o1 | 88.7 |
| C-S | COC(=O)c1cc[c]o1 + [SH] (sulfanyl radical) | 94.2 |
| C-H | [CH2]OC(=O)c1ccc(S)o1 + [H] (hydrogen atom) | 99.1 |
| C-C | CO[C]=O + Sc1cc[c]o1 | 112.9 |
| C-H | COC(=O)c1c[c]c(S)o1 + [H] (hydrogen atom) | 120.5 |
| C-H | COC(=O)c1[c]cc(S)o1 + [H] (hydrogen atom) | 120.5 |